Computed bonds broken and formed (isolated molecules, 298.15 K, bond dissociation enthalpies in kJ/mol, machine-learned potential, ±2 kJ/mol):

COCC(N)CC1CC1 + S → NC(CS)CC1CC1 + CO; broken C-O in COCC(N)CC1CC1 365, S-H in S 380; formed C-S in NC(CS)CC1CC1 321, O-H in CO 438; ΔH 745 - 759 = -14 kJ/mol